**Calculated conformers of C=C[C@H](S)O/C=C/c1ccc(Cl)cc1 (isolated molecules, atoms numbered as in the SMILES, hydrogens last, ±0.4 kJ/mol)**

| conformer | shape | relative energy (kJ/mol) |
| --- | --- | --- |
| 1 | C1-C2-C3-S4 120°; C2-C3-S4-H19 -52°; C2-C3-O5-C6 -170°; C3-O5-C6-C7 160°; C6-C7-C8-C9 158° | 0.00 |
| 2 | C1-C2-C3-S4 -111°; C2-C3-S4-H19 -44°; C2-C3-O5-C6 -162°; C3-O5-C6-C7 -3°; C6-C7-C8-C9 -23° | 2.61 |
| 3 | C1-C2-C3-S4 -19°; C2-C3-S4-H19 -51°; C2-C3-O5-C6 -158°; C3-O5-C6-C7 -4°; C6-C7-C8-C9 -27° | 3.91 |
| 4 | C1-C2-C3-S4 -110°; C2-C3-S4-H19 -55°; C2-C3-O5-C6 -170°; C3-O5-C6-C7 163°; C6-C7-C8-C9 -23° | 3.97 |
| 5 | C1-C2-C3-S4 -14°; C2-C3-S4-H19 171°; C2-C3-O5-C6 59°; C3-O5-C6-C7 -172°; C6-C7-C8-C9 18° | 4.90 |